# Bonds broken and formed, computed (isolated molecules, 298.15 K, bond dissociation enthalpies in kcal/mol, ±0.6 kcal/mol)

NCc1cccc2ccc(C(N)=O)cc12 + C → CCc1cccc2ccc(C(N)=O)cc12 + N; broken C-N in NCc1cccc2ccc(C(N)=O)cc12 72.8, C-H in C 104.7; formed C-C in CCc1cccc2ccc(C(N)=O)cc12 76.3, N-H in N 107.2; ΔH 177.5 - 183.5 = -6.0 kcal/mol

NCc1cccc2ccc(F)cc12 + Cl → NCl + Cc1cccc2ccc(F)cc12; broken N-C in NCc1cccc2ccc(F)cc12 72.1, Cl-H in Cl 103.0; formed N-Cl in NCl 61.3, C-H in Cc1cccc2ccc(F)cc12 88.9; ΔH 175.1 - 150.2 = 24.9 kcal/mol

NCc1cccc2ccc(S)cc12 + CCl → CCN + Sc1ccc2cccc(Cl)c2c1; broken C-C in NCc1cccc2ccc(S)cc12 95.5, C-Cl in CCl 83.6; formed C-C in CCN 82.5, C-Cl in Sc1ccc2cccc(Cl)c2c1 97.3; ΔH 179.1 - 179.8 = -0.7 kcal/mol

Nc1ccc2cccc(Cl)c2c1 + [H][H] → Cl + Nc1ccc2ccccc2c1; broken Cl-C in Nc1ccc2cccc(Cl)c2c1 97.6, H-H in [H][H] 104.1; formed Cl-H in Cl 103.0, C-H in Nc1ccc2ccccc2c1 112.9; ΔH 201.7 - 215.9 = -14.2 kcal/mol